Enthalpies of homolysis, calculated (gas phase, 298.15 K, some bonds left out, from a machine-learned potential, ±0.5 kcal/mol):

CC(=O)Oc1cc(C2CC2)ccn1:

bond	radicals formed	enthalpy of homolysis (kcal/mol)
C-O	C[C]=O (acetyl radical) + [O]c1cc(C2CC2)ccn1	80.6
C-C	[CH3] (methyl radical) + O=[C]Oc1cc(C2CC2)ccn1	92.1
C-H	[CH2]C(=O)Oc1cc(C2CC2)ccn1 + [H] (hydrogen atom)	98.6
C-O	CC([O])=O + [c]1cc(C2CC2)ccn1	98.6
C-H	CC(=O)Oc1cc([C]2CC2)ccn1 + [H] (hydrogen atom)	99.1
C-H	CC(=O)Oc1cc(C2CC2)c[c]n1 + [H] (hydrogen atom)	108.2
C-H	CC(=O)Oc1cc(C2[CH]C2)ccn1 + [H] (hydrogen atom)	108.5
C-H	CC(=O)Oc1[c]c(C2CC2)ccn1 + [H] (hydrogen atom)	113.0
C-H	CC(=O)Oc1cc(C2CC2)[c]cn1 + [H] (hydrogen atom)	113.9
C-C	CC(=O)Oc1c[c]ccn1 + [CH]1CC1	113.9

C#CC(C)C1CNC(NC(C)=O)C1:

bond	radicals formed	enthalpy of homolysis (kcal/mol)
C-C	C#C[CH]C + CC(=O)NC1C[CH]CN1	77.1
C-C	C#C[CH]C1CNC(NC(C)=O)C1 + [CH3] (methyl radical)	78.6
C-H	C#C[C](C)C1CNC(NC(C)=O)C1 + [H] (hydrogen atom)	86.7
C-C	C#CC(C)C1CNC(N[C]=O)C1 + [CH3] (methyl radical)	88.0
C-H	C#CC(C)C1[CH]NC(NC(C)=O)C1 + [H] (hydrogen atom)	91.2
C-H	C#CC(C)C1CN[C](NC(C)=O)C1 + [H] (hydrogen atom)	92.7
C-N	C#CC(C)C1C[CH]NC1 + CC([NH])=O	94.0
N-H	C#CC(C)C1C[N]C(NC(C)=O)C1 + [H] (hydrogen atom)	95.8
C-H	C#CC(C)[C]1CNC(NC(C)=O)C1 + [H] (hydrogen atom)	97.0
C-N	C#CC(C)C1CNC([NH])C1 + C[C]=O (acetyl radical)	98.0
C-H	C#CC(C)C1CNC(NC([CH2])=O)C1 + [H] (hydrogen atom)	98.3
C-H	C#CC(C)C1[CH]C(NC(C)=O)NC1 + [H] (hydrogen atom)	99.4
C-H	C#CC([CH2])C1CNC(NC(C)=O)C1 + [H] (hydrogen atom)	102.6
N-H	C#CC(C)C1CNC([N]C(C)=O)C1 + [H] (hydrogen atom)	108.4
C-C	[C]#C + C[CH]C1CNC(NC(C)=O)C1	125.5
C-H	[C]#CC(C)C1CNC(NC(C)=O)C1 + [H] (hydrogen atom)	132.6

C=CCCCC(C)=O:

bond	radicals formed	enthalpy of homolysis (kcal/mol)
C-C	[CH2]C=C (allyl radical) + [CH2]CC(C)=O	75.2
C-C	[CH2]CCC=C + C[C]=O (acetyl radical)	84.3
C-C	C=CCCC[C]=O + [CH3] (methyl radical)	84.6
C-C	[CH2]CC=C + [CH2]C(C)=O	84.7
C-H	C=C[CH]CCC(C)=O + [H] (hydrogen atom)	85.6
C-H	C=CCC[CH]C(C)=O + [H] (hydrogen atom)	92.2
C-H	[CH2]C(=O)CCCC=C + [H] (hydrogen atom)	96.5
C-H	C=CC[CH]CC(C)=O + [H] (hydrogen atom)	99.9
C-C	[CH]=C (vinyl radical) + [CH2]CCC(C)=O	100.8
C-H	C=[C]CCCC(C)=O + [H] (hydrogen atom)	107.5
C-H	[CH]=CCCCC(C)=O + [H] (hydrogen atom)	111.2

CSC1C(=O)NC1CCl:

bond	radicals formed	enthalpy of homolysis (kcal/mol)
C-S	C[S] + O=C1[CH]C(CCl)N1	74.3
C-S	[CH3] (methyl radical) + O=C1NC(CCl)C1[S]	74.5
C-Cl	[CH2]C1NC(=O)C1SC + [Cl] (chlorine atom)	83.7
C-C	CSC1[CH]NC1=O + [CH2]Cl	88.3
C-H	CS[C]1C(=O)NC1CCl + [H] (hydrogen atom)	89.3
C-H	[CH2]SC1C(=O)NC1CCl + [H] (hydrogen atom)	95.5
C-H	CSC1[C](CCl)NC1=O + [H] (hydrogen atom)	95.8
C-H	CSC1C(=O)NC1[CH]Cl + [H] (hydrogen atom)	97.2

CN(C)CNC(=O)CN(C)C:

bond	radicals formed	enthalpy of homolysis (kcal/mol)
C-N	C[N]C + [CH2]NC(=O)CN(C)C	75.6
C-N	C[N]CC(=O)NCN(C)C + [CH3] (methyl radical)	78.3
C-N	[CH2]C(=O)NCN(C)C + C[N]C	78.5
C-N	[CH3] (methyl radical) + C[N]CNC(=O)CN(C)C	79.9
C-C	CN(C)CN[C]=O + [CH2]N(C)C	81.3
C-H	CN(C)[CH]C(=O)NCN(C)C + [H] (hydrogen atom)	90.0
C-H	CN(C)[CH]NC(=O)CN(C)C + [H] (hydrogen atom)	92.6
C-H	[CH2]N(C)CC(=O)NCN(C)C + [H] (hydrogen atom)	93.7
C-H	[CH2]N(C)CNC(=O)CN(C)C + [H] (hydrogen atom)	93.7
C-N	[CH2]N(C)C + CN(C)CC([NH])=O	94.4
C-N	CN(C)C[NH] + CN(C)C[C]=O	98.8
N-H	CN(C)C[N]C(=O)CN(C)C + [H] (hydrogen atom)	110.8